**Calculated geometry and vibrations (gas phase, Å, at the energy minimum)**

**O=C(NCc1ccccc1)NCC(F)(F)F, C10H11F3N2O**

27
O=C(NCc1ccccc1)NCC(F)(F)F
O 1.809 0.066 -0.521
C 1.216 -0.092 0.530
N 0.246 -1.042 0.722
C -0.306 -1.736 -0.435
C -1.438 -0.986 -1.087
C -1.175 0.102 -1.922
C -2.222 0.821 -2.486
C -3.542 0.462 -2.223
C -3.811 -0.622 -1.397
C -2.761 -1.342 -0.834
N 1.463 0.685 1.647
C 2.609 1.550 1.658
C 3.798 0.915 2.343
F 4.205 -0.196 1.734
F 3.498 0.583 3.611
F 4.827 1.765 2.386
H -0.400 -0.870 1.475
H -0.647 -2.717 -0.106
H 0.516 -1.876 -1.132
H -0.148 0.379 -2.119
H -2.010 1.660 -3.134
H -4.354 1.022 -2.665
H -4.833 -0.911 -1.195
H -2.972 -2.192 -0.196
H 1.154 0.330 2.536
H 2.391 2.479 2.181
H 2.883 1.765 0.629

Frequencies (harmonic, cm-1): 20, 26, 36, 51, 59, 99, 157, 192, 242, 274, 285, 334, 373, 404, 411, 430, 481, 504, 530, 536, 585, 616, 629, 675, 712, 714, 769, 773, 831, 848, 866, 890, 940, 987, 994, 1011, 1018, 1046, 1050, 1078, 1108, 1173, 1189, 1200, 1204, 1213, 1238, 1242, 1276, 1310, 1337, 1338, 1366, 1388, 1427, 1472, 1483, 1490, 1527, 1533, 1572, 1633, 1654, 1767, 3073, 3086, 3138, 3158, 3165, 3182, 3190, 3198, 3208, 3610, 3631
Zero-point energy: 130.4 kcal/mol
Entropy at 298.15 K (vibrations below 60 cm^-1 counted as 60): 514.1 J/(mol K)
Rotational constants (GHz): 1.592, 0.192, 0.187

**COC(=O)[C@@H]1N[C@@](/C=N/O)(NC(C)=O)C[C@H]1[C@@H](O)n1cccn1, C13H19N5O5**

42
COC(=O)[C@@H]1N[C@@](/C=N/O)(NC(C)=O)C[C@H]1[C@@H](O)n1cccn1
C 1.482 0.543 4.329
O 0.487 0.357 3.315
C 0.685 1.045 2.198
O 1.598 1.827 2.044
C -0.410 0.823 1.175
N -1.036 -0.497 1.201
C -0.662 -1.223 -0.004
C 0.666 -1.945 0.088
N 1.547 -1.513 0.893
O 2.735 -2.247 0.772
N -1.674 -2.184 -0.394
C -1.965 -3.236 0.426
C -3.146 -4.080 0.021
O -1.281 -3.494 1.400
C -0.567 -0.101 -1.042
C 0.118 1.015 -0.260
C -0.137 2.413 -0.800
O 0.535 3.387 -0.065
N 0.275 2.500 -2.195
C 1.515 2.730 -2.677
C 1.440 2.572 -4.045
C 0.097 2.233 -4.287
N -0.608 2.185 -3.159
H 2.453 0.226 3.956
H 1.532 1.589 4.619
H 1.168 -0.077 5.159
H -1.161 1.591 1.400
H -0.812 -1.021 2.036
H 0.865 -2.776 -0.583
H 3.297 -1.851 1.441
H -2.394 -1.856 -1.014
H -2.776 -5.042 -0.330
H -3.761 -4.258 0.899
H -3.746 -3.626 -0.764
H -0.021 -0.392 -1.937
H -1.573 0.203 -1.337
H 1.198 0.851 -0.265
H -1.209 2.622 -0.812
H 1.083 2.956 0.608
H 2.321 3.012 -2.025
H 2.233 2.702 -4.759
H -0.390 2.035 -5.226

Frequencies (harmonic, cm-1): 19, 27, 39, 53, 57, 59, 64, 75, 81, 91, 121, 130, 149, 162, 186, 200, 217, 232, 260, 287, 297, 318, 352, 364, 377, 389, 398, 445, 456, 471, 507, 551, 557, 583, 603, 609, 633, 638, 672, 703, 757, 765, 793, 812, 820, 853, 885, 897, 922, 927, 932, 945, 961, 985, 989, 1009, 1028, 1057, 1061, 1063, 1084, 1107, 1112, 1130, 1159, 1178, 1183, 1184, 1203, 1218, 1225, 1247, 1257, 1272, 1275, 1293, 1300, 1322, 1330, 1345, 1354, 1378, 1395, 1406, 1409, 1432, 1439, 1455, 1479, 1479, 1485, 1486, 1494, 1495, 1497, 1505, 1532, 1549, 1702, 1750, 1759, 2992, 3052, 3055, 3059, 3069, 3073, 3129, 3135, 3141, 3153, 3156, 3188, 3252, 3269, 3286, 3559, 3632, 3644, 3844
Zero-point energy: 212.3 kcal/mol
Entropy at 298.15 K (vibrations below 60 cm^-1 counted as 60): 677.6 J/(mol K)
Rotational constants (GHz): 0.320, 0.200, 0.151

**COC(=O)[C@@H]1N[C@@](/C=N\O)(NC(C)=O)C[C@@H]1[C@@H](O)n1cccn1, C13H19N5O5**

42
COC(=O)[C@@H]1N[C@@](/C=N\O)(NC(C)=O)C[C@@H]1[C@@H](O)n1cccn1
C 2.705 0.477 -3.082
O 1.845 -0.160 -2.128
C 0.865 0.618 -1.653
O 0.677 1.756 -1.995
C 0.028 -0.153 -0.658
N -1.251 0.486 -0.428
C -1.882 -0.273 0.627
C -2.980 0.560 1.250
N -3.675 0.254 2.272
O -3.310 -1.011 2.780
N -2.431 -1.554 0.149
C -3.386 -1.584 -0.823
C -4.009 -2.930 -1.090
O -3.689 -0.594 -1.472
C -0.703 -0.563 1.584
C 0.577 -0.251 0.780
C 1.207 1.059 1.261
O 1.341 1.097 2.659
N 2.509 1.262 0.654
C 2.995 2.371 0.052
C 4.340 2.155 -0.151
C 4.577 0.879 0.394
N 3.467 0.343 0.891
H 3.213 1.320 -2.622
H 2.126 0.821 -3.936
H 3.418 -0.283 -3.380
H -0.063 -1.173 -1.052
H -1.845 0.549 -1.246
H -3.211 1.520 0.809
H -3.876 -1.085 3.550
H -2.431 -2.310 0.812
H -5.087 -2.806 -1.140
H -3.667 -3.283 -2.060
H -3.759 -3.672 -0.335
H -0.725 -1.599 1.914
H -0.765 0.057 2.473
H 1.324 -1.037 0.869
H 0.580 1.902 0.973
H 2.061 0.497 2.882
H 2.349 3.192 -0.204
H 5.042 2.818 -0.623
H 5.501 0.328 0.446

Frequencies (harmonic, cm-1): 14, 17, 40, 50, 59, 65, 68, 77, 88, 100, 118, 134, 150, 185, 191, 196, 204, 232, 248, 263, 276, 328, 358, 373, 392, 410, 435, 451, 466, 487, 496, 522, 561, 583, 628, 633, 644, 682, 694, 747, 767, 790, 795, 829, 857, 858, 872, 887, 901, 904, 910, 929, 932, 972, 986, 991, 1016, 1026, 1056, 1060, 1062, 1071, 1079, 1111, 1122, 1130, 1187, 1196, 1198, 1218, 1225, 1248, 1250, 1261, 1274, 1286, 1291, 1319, 1320, 1325, 1341, 1372, 1388, 1405, 1408, 1418, 1432, 1444, 1449, 1478, 1481, 1488, 1490, 1497, 1499, 1506, 1527, 1555, 1707, 1738, 1798, 3000, 3058, 3067, 3090, 3103, 3116, 3140, 3149, 3154, 3154, 3181, 3203, 3250, 3266, 3282, 3539, 3631, 3784, 3846
Zero-point energy: 212.5 kcal/mol
Entropy at 298.15 K (vibrations below 60 cm^-1 counted as 60): 672.3 J/(mol K)
Rotational constants (GHz): 0.484, 0.173, 0.143

**c1scc2c1NCN2, C5H6N2S**

14
c1scc2c1NCN2
C -0.174 -0.317 -2.024
S -0.425 -2.025 -1.910
C -0.171 -2.039 -0.198
C 0.091 -0.781 0.239
C 0.088 0.194 -0.793
N 0.433 1.433 -0.231
C 0.184 1.283 1.210
N 0.437 -0.147 1.443
H -0.234 0.179 -2.977
H -0.227 -2.962 0.353
H -0.016 2.238 -0.639
H 0.873 1.896 1.786
H -0.851 1.554 1.469
H -0.008 -0.507 2.272

Frequencies (harmonic, cm-1): 172, 246, 297, 420, 437, 508, 568, 583, 652, 722, 754, 755, 806, 830, 858, 899, 988, 1080, 1128, 1131, 1182, 1205, 1223, 1336, 1396, 1436, 1481, 1547, 1588, 1661, 2938, 3100, 3257, 3258, 3596, 3596
Zero-point energy: 68.1 kcal/mol
Entropy at 298.15 K (vibrations below 60 cm^-1 counted as 60): 334.2 J/(mol K)
Rotational constants (GHz): 4.626, 1.454, 1.124

**C#C[C@@H]1[C@@H](C)OCO[C@]1(C=O)[N+](=O)[O-], C8H9NO5**

23
C#C[C@@H]1[C@@H](C)OCO[C@]1(C=O)[N+](=O)[O-]
C -2.322 -1.869 0.187
C -1.369 -1.208 -0.136
C -0.204 -0.395 -0.460
C 1.022 -0.786 0.379
C 1.507 -2.175 0.055
O 2.070 0.124 0.059
C 1.741 1.410 0.442
O 0.618 1.911 -0.295
C -0.504 1.108 -0.340
C -1.314 1.648 -1.530
O -1.575 0.977 -2.488
N -1.366 1.360 0.902
O -2.546 1.591 0.701
O -0.819 1.305 1.990
H -3.170 -2.450 0.452
H 0.056 -0.541 -1.511
H 0.778 -0.695 1.443
H 0.729 -2.905 0.267
H 2.385 -2.407 0.654
H 1.775 -2.239 -0.998
H 1.509 1.459 1.506
H 2.562 2.064 0.175
H -1.565 2.714 -1.454

Frequencies (harmonic, cm-1): 56, 66, 100, 118, 124, 159, 201, 227, 246, 256, 314, 324, 360, 368, 432, 449, 469, 495, 513, 574, 663, 672, 678, 719, 763, 848, 880, 914, 952, 1002, 1025, 1049, 1104, 1123, 1129, 1158, 1192, 1239, 1252, 1278, 1319, 1341, 1385, 1389, 1391, 1408, 1427, 1445, 1496, 1505, 1532, 1612, 1802, 2183, 3009, 3030, 3053, 3064, 3070, 3137, 3147, 3174, 3459
Zero-point energy: 107.0 kcal/mol
Entropy at 298.15 K (vibrations below 60 cm^-1 counted as 60): 473.9 J/(mol K)
Rotational constants (GHz): 0.897, 0.707, 0.611

**C#C[C@@H]1[C@H](C)OCO[C@@]1(C=O)[N+](=O)[O-], C8H9NO5**

23
C#C[C@@H]1[C@H](C)OCO[C@@]1(C=O)[N+](=O)[O-]
C -2.609 1.362 0.274
C -1.573 0.776 0.453
C -0.321 0.046 0.653
C 0.908 0.906 0.321
C 0.943 2.217 1.061
O 0.901 1.183 -1.076
C 0.989 0.015 -1.817
O -0.125 -0.849 -1.597
C -0.309 -1.176 -0.278
C -1.608 -1.995 -0.196
O -1.995 -2.481 0.828
N 0.810 -2.150 0.186
O 1.323 -2.836 -0.677
O 1.063 -2.185 1.377
H -3.523 1.881 0.124
H -0.262 -0.312 1.679
H 1.801 0.315 0.559
H 0.944 2.040 2.135
H 0.073 2.816 0.803
H 1.843 2.765 0.793
H 0.952 0.277 -2.867
H 1.905 -0.534 -1.576
H -2.130 -2.083 -1.160

Frequencies (harmonic, cm-1): 36, 52, 80, 112, 133, 154, 178, 213, 224, 265, 303, 320, 356, 374, 409, 434, 460, 504, 579, 652, 660, 671, 677, 751, 766, 834, 859, 878, 938, 981, 1012, 1035, 1075, 1120, 1129, 1157, 1192, 1228, 1272, 1299, 1308, 1322, 1361, 1381, 1389, 1395, 1430, 1445, 1492, 1507, 1532, 1620, 1798, 2181, 2998, 2999, 3019, 3055, 3108, 3138, 3148, 3177, 3460
Zero-point energy: 106.7 kcal/mol
Entropy at 298.15 K (vibrations below 60 cm^-1 counted as 60): 478.3 J/(mol K)
Rotational constants (GHz): 0.951, 0.713, 0.572